## Bonds broken and formed (calculated, isolated molecules, 298.15 K, bond dissociation enthalpies in kcal/mol, machine-learned potential, ±0.5 kcal/mol)

CC(=O)C1CCCC1 + C -> CC(=O)C1CCC(C)C1 + [H][H]; broken C-H in CC(=O)C1CCCC1 97.0, C-H in C 104.7; formed C-C in CC(=O)C1CCC(C)C1 87.2, H-H in [H][H] 104.1; ΔH 201.7 - 191.3 = 10.4 kcal/mol

CCN=O + OO -> CCO + O=NO; broken C-N in CCN=O 40.4, O-O in OO 50.1; formed C-O in CCO 93.9, N-O in O=NO 49.6; ΔH 90.5 - 143.5 = -53.0 kcal/mol

OCCC=CCF + Cl -> OCCC=CCl + CF; broken C-C in OCCC=CCF 102.5, Cl-H in Cl 103.0; formed C-Cl in OCCC=CCl 95.1, C-H in CF 101.0; ΔH 205.5 - 196.1 = 9.4 kcal/mol